## Bonds broken and formed, calculated (isolated molecules, 298.15 K, bond dissociation enthalpies in kcal/mol, ±0.5 kcal/mol)

CC(=O)NCC(=O)NCCl + hydrogen, [H][H] → acetamide, CC(N)=O + CC(=O)NCCl; broken N-C in CC(=O)NCC(=O)NCCl 96.4, H-H in hydrogen, [H][H] 104.1; formed N-H in acetamide, CC(N)=O 111.6, C-H in CC(=O)NCCl 98.9; ΔH 200.5 - 210.5 = -10.0 kcal/mol